Calculated enthalpies of isomers (gas phase, 298.15 K):

C9H9NOS (±0.01 eV)

| isomer | enthalpy above the lowest of these (eV) |
| --- | --- |
| CC(=O)/N=C\C=C/c1cccs1 | 0.231 |
| CC(=O)/N=C/C=C\c1cccs1 | 0.144 |
| CC(=O)/N=C\C=C\c1cccs1 | 0.081 |
| CC(=O)/N=C/C=C/c1cccs1 | 0.000 |

C8H14OSi (±0.009 eV)

| isomer | enthalpy above the lowest of these (eV) |
| --- | --- |
| C#CC[C@H]1O[C@H]1[Si](C)(C)C | 0.066 |
| C#CC[C@H]1O[C@@H]1[Si](C)(C)C | 0.000 |

C10H21NOSi (±0.01 eV)

| isomer | enthalpy above the lowest of these (eV) |
| --- | --- |
| CC(C)(C)[C@]12N[C@H]1[C@@H]([Si](C)(C)C)O2 | 0.182 |
| CC(C)(C)[C@]12N[C@H]1[C@H]([Si](C)(C)C)O2 | 0.000 |

C12H19BrN6 (±0.013 eV)

| isomer | enthalpy above the lowest of these (eV) |
| --- | --- |
| Br[C@H]1C[C@@H](/N=N/[C@@H]2CCNCN2)CCc2nc[nH]c21 | 0.015 |
| Br[C@H]1C[C@H](/N=N/[C@@H]2CCNCN2)CCc2nc[nH]c21 | 0.000 |

C8H10F2O (±0.02 eV)

| isomer | enthalpy above the lowest of these (eV) |
| --- | --- |
| C=CC(=C)CO/C=C/C(F)F | 1.529 |
| FC(F)C1=CCC[C@H]1[C@H]1CO1 | 1.134 |
| FC(F)[C@H]1CCC=C1[C@@H]1CO1 | 1.019 |
| CC(=O)/C=C/[C@H]1C[C@@H]1C(F)F | 0.765 |
| OC[C@@H]1C=C[C@H](C(F)F)C=C1 | 0.415 |
| O=C[C@H]1CCC=C[C@@H]1C(F)F | 0.000 |

C18H18N4 (±0.014 eV)

| isomer | enthalpy above the lowest of these (eV) |
| --- | --- |
| CC(C)(C/N=C\c1cccc2ncccc12)c1ncccn1 | 0.180 |
| CC(C)(C/N=C/c1cccc2ncccc12)c1ncccn1 | 0.000 |

C8H13NO3 (±0.01 eV)

| isomer | enthalpy above the lowest of these (eV) |
| --- | --- |
| COC(=O)/C=C\[C@H](C=O)N(C)C | 0.002 |
| COC(=O)/C=C/[C@H](C=O)N(C)C | 0.000 |

C6H12N2O2 (±0.02 eV)

| isomer | enthalpy above the lowest of these (eV) |
| --- | --- |
| CC(C)(C)/C=N/C[N+](=O)[O-] | 4.198 |
| C[C@H]1CN(C(N)=O)CCO1 | 0.786 |
| CCCNC(=O)CC(N)=O | 0.000 |